**Geometry (computed, gas phase, Å, at the energy minimum)**

26
C9H8F3NO4S
C 3.196 -1.337 0.861
C -2.453 0.543 -1.796
C 1.043 1.590 1.797
H 3.762 -3.009 0.270
O 2.915 -2.556 0.362
H -1.107 1.739 1.656
H 1.170 2.583 2.204
S -1.991 -0.742 0.546
H 0.576 -1.987 0.387
C 1.982 -0.506 1.066
O -2.932 0.190 1.073
F -0.677 0.275 -3.316
N -2.121 -0.657 -1.076
O -2.025 -2.134 0.843
C -0.233 1.127 1.490
F -0.329 1.576 -1.637
H -1.746 -1.446 -1.577
C -1.260 1.158 -2.495
H 3.147 1.120 1.809
H -3.201 0.331 -2.559
H -2.867 1.269 -1.101
O 4.318 -0.975 1.106
F -1.642 2.205 -3.228
C 2.147 0.780 1.581
C -0.384 -0.153 0.971
C 0.712 -0.984 0.763

Structure: O=C(O)c1cccc(S(=O)(=O)NCC(F)(F)F)c1